Distorted molecules: calculated positions (Å), relaxed positions (Å), forces (eV/Å, ±0.009) and work on the way back, half of force times distance (eV); atoms in the order of the SMILES, hydrogens last

**COc1ccc(/C=C\C=N\S(C)(=O)=O)cc1**

29
positions, relaxed positions, forces, work
C -2.933 -3.469 -1.733 -2.933 -3.469 -1.733 -0.040 -0.012 -0.001 0.000
O -1.584 -3.823 -1.489 -1.584 -3.823 -1.489 0.039 0.017 0.012 0.000
C -0.852 -2.975 -0.729 -0.852 -2.975 -0.729 0.010 0.004 0.005 0.000
C 0.483 -3.338 -0.527 0.483 -3.338 -0.527 -0.004 0.023 0.009 0.000
C 1.308 -2.538 0.237 1.308 -2.538 0.237 0.017 -0.032 -0.011 0.000
C 0.841 -1.341 0.804 0.841 -1.341 0.804 0.002 -0.006 0.020 0.000
C 1.762 -0.522 1.591 1.762 -0.522 1.591 -0.026 -0.044 -0.054 0.000
C 1.798 0.824 1.683 1.798 0.824 1.683 0.035 0.136 -0.031 0.000
C 0.992 1.715 0.879 0.992 1.715 0.879 -0.116 -0.191 -0.067 0.000
N 0.970 2.976 1.131 0.970 2.976 1.131 -0.144 0.484 0.252 0.000
S -0.022 3.882 0.133 -0.022 3.882 0.133 -4.129 2.268 3.968 0.000
C 1.112 5.125 -0.374 1.112 5.125 -0.374 -0.093 0.413 0.175 0.000
O -1.312 4.656 1.220 -1.015 4.477 0.969 5.028 -2.905 -4.137 1.526
O -0.429 3.135 -1.022 -0.429 3.135 -1.022 -0.400 -0.010 -0.253 0.000
C -0.502 -1.013 0.619 -0.502 -1.013 0.619 -0.014 0.036 0.003 0.000
C -1.348 -1.813 -0.143 -1.348 -1.813 -0.143 0.010 -0.017 -0.012 0.000
H -3.335 -4.252 -2.366 -3.335 -4.252 -2.366 0.001 0.009 -0.001 0.000
H -3.000 -2.510 -2.249 -3.000 -2.510 -2.249 0.004 0.005 -0.003 0.000
H -3.503 -3.423 -0.804 -3.503 -3.423 -0.804 0.003 -0.002 0.003 0.000
H 0.845 -4.252 -0.976 0.845 -4.252 -0.976 0.006 -0.005 0.000 0.000
H 2.339 -2.829 0.390 2.339 -2.829 0.390 -0.011 0.000 -0.001 0.000
H 2.500 -1.074 2.163 2.500 -1.074 2.163 -0.005 0.012 0.006 0.000
H 2.493 1.296 2.364 2.493 1.296 2.364 -0.012 -0.004 -0.006 0.000
H 0.434 1.308 0.036 0.434 1.308 0.036 -0.027 -0.021 0.046 0.000
H 0.548 5.809 -1.001 0.548 5.809 -1.001 -0.030 0.018 0.029 0.000
H 1.487 5.631 0.510 1.487 5.631 0.510 -0.034 -0.001 0.014 0.000
H 1.915 4.662 -0.940 1.915 4.662 -0.940 -0.056 -0.164 0.032 0.000
H -0.915 -0.139 1.103 -0.915 -0.139 1.103 -0.001 -0.013 -0.002 0.000
H -2.382 -1.527 -0.256 -2.382 -1.527 -0.256 -0.010 0.006 0.004 0.000

Sum of the work: 1.526 eV. Energy above the relaxed shape: 2.511 eV

**COC[C@@H]1COC(=O)[C@H]1NC(C)=O**

26
positions, relaxed positions, forces, work
C 0.445 -2.629 -1.780 0.440 -2.618 -1.768 0.022 0.357 0.604 0.006
O -0.511 -1.695 -1.329 -0.521 -1.683 -1.325 -0.271 0.381 0.181 0.004
C -0.587 -1.631 0.082 -0.598 -1.639 0.081 0.820 -1.146 0.105 0.000
C -1.240 -0.376 0.515 -1.248 -0.333 0.481 -0.656 2.361 -3.368 0.111
C -2.667 -0.095 -0.129 -2.626 -0.120 -0.141 1.011 -2.024 -0.889 0.051
O -2.871 1.301 -0.136 -2.832 1.312 -0.147 0.803 0.845 0.273 0.019
C -1.662 1.941 -0.009 -1.651 1.941 -0.030 -0.377 -1.586 -0.399 0.002
O -1.539 3.113 0.080 -1.539 3.128 0.084 -0.099 1.131 0.171 0.009
C -0.534 0.914 -0.012 -0.530 0.918 -0.018 -0.162 0.232 1.499 -0.004
N 0.584 1.478 0.774 0.565 1.432 0.762 -0.944 -4.401 -2.107 0.123
C 1.823 0.959 0.577 1.834 0.973 0.570 0.507 1.306 0.779 0.009
C 2.907 1.775 1.248 2.923 1.778 1.232 -0.314 -0.532 -0.672 0.002
O 2.060 -0.028 -0.079 2.067 -0.026 -0.089 -0.171 -0.568 -0.294 0.000
H 0.205 -3.622 -1.430 0.187 -3.630 -1.436 -0.094 -0.433 0.054 0.002
H 0.435 -2.594 -2.847 0.441 -2.589 -2.853 -0.060 -0.058 -0.661 0.002
H 1.433 -2.353 -1.425 1.431 -2.351 -1.393 0.223 0.047 0.095 0.001
H -1.187 -2.461 0.461 -1.186 -2.488 0.455 0.024 -0.346 -0.013 0.005
H 0.440 -1.724 0.514 0.403 -1.692 0.515 -0.738 0.195 -0.220 0.017
H -1.347 -0.286 1.529 -1.323 -0.284 1.569 -0.018 -0.080 2.646 0.053
H -3.478 -0.587 0.410 -3.438 -0.557 0.431 0.092 0.253 0.051 0.006
H -2.650 -0.506 -1.180 -2.655 -0.480 -1.167 -0.109 0.583 0.965 0.014
H -0.221 0.757 -1.027 -0.209 0.738 -1.049 0.183 -0.205 -0.585 0.009
H 0.437 2.361 1.075 0.444 2.373 1.106 -0.192 3.243 1.198 0.037
H 2.512 2.510 1.904 2.538 2.499 1.949 -0.326 0.504 0.754 0.010
H 3.587 1.117 1.747 3.607 1.096 1.728 0.374 -0.271 0.306 0.004
H 3.429 2.295 0.471 3.477 2.305 0.458 0.471 0.210 -0.472 0.015

Sum of the work: 0.507 eV. Energy above the relaxed shape: 0.500 eV